## Deprotonation enthalpies (computed, gas phase, 298.15 K, machine-learned potential, ±0.02 eV)

### CSc1cncc(S)c1

ion formed        atom  deprotonation enthalpy (eV)
CSc1cncc([S-])c1  S     14.371

### CC(Cl)CCCO

ion formed     atom  deprotonation enthalpy (eV)
CC(Cl)CCC[O-]  O     16.070

### CC(=O)Nc1cccnc1C(F)(F)F

ion formed                    atom  deprotonation enthalpy (eV)
CC(=O)[N-]c1cccnc1C(F)(F)F    N     14.664
[CH2-]C(=O)Nc1cccnc1C(F)(F)F  C     15.521

### CN(CN)C(=O)CCO

ion formed          atom  deprotonation enthalpy (eV)
CN(CN)C(=O)[CH-]CO  C     15.812
CN(CN)C(=O)CC[O-]   O     15.897
CN(C[NH-])C(=O)CCO  N     16.218

### CCOC1OCCC1SCc1cnc(O)nn1

ion formed                  atom  deprotonation enthalpy (eV)
CCOC1OCCC1SCc1cnc([O-])nn1  O     14.307

### C=CC(=O)CC(C)(C)C

ion formed             atom  deprotonation enthalpy (eV)
C=CC(=O)[CH-]C(C)(C)C  C     15.527

### NCC(c1ccc(NN)cc1)C1(C(F)F)CCN1

ion formed                          atom  deprotonation enthalpy (eV)
NCC(c1ccc([N-]N)cc1)C1(C(F)F)CCN1   N     15.448
[NH-]Nc1ccc(C(CN)C2(C(F)F)CCN2)cc1  N     16.228
NCC(c1ccc(NN)cc1)C1(C(F)F)CC[N-]1   N     16.280
[NH-]CC(c1ccc(NN)cc1)C1(C(F)F)CCN1  N     16.549

### CC(=O)c1ccccc1Cl

ion formed             atom  deprotonation enthalpy (eV)
[CH2-]C(=O)c1ccccc1Cl  C     15.603

### CC(N)(O)C(N)=O

ion formed          atom  deprotonation enthalpy (eV)
CC(N)(O)C([NH-])=O  N     15.261
CC(N)([O-])C(N)=O   O     15.607
CC([NH-])(O)C(N)=O  N     16.355

### CC(=O)NC1CCCC(OC(C)=O)O1

ion formed                     atom  deprotonation enthalpy (eV)
CC(=O)[N-]C1CCCC(OC(C)=O)O1    N     15.248
[CH2-]C(=O)OC1CCCC(NC(C)=O)O1  C     15.629
[CH2-]C(=O)NC1CCCC(OC(C)=O)O1  C     16.175